Reaction energies (computed, gas phase, 298.15 K, ±0.03 eV)

reaction	type	heat of reaction (eV)
O=C(O)c1cnccc1Br + methane (C) -> Cc1cnccc1Br + formic acid (O=CO)	exchange of groups with methane	0.118
O=C(O)c1cnccc1Cc1ccccc1 + nitric acid (O[N+](=O)[O-]) -> O=C(O)c1cnc([N+](=O)[O-])cc1Cc1ccccc1 + water (O)	nitration of the aromatic ring with nitric acid	-1.194
O=C(O)c1cnccc1F -> Fc1ccncc1 + carbon dioxide (O=C=O)	loss of carbon dioxide	-0.384
O=C(O)c1cnccc1O + chlorine (ClCl) -> O=C(O)c1cnc(Cl)cc1O + hydrogen chloride (Cl)	chlorination of the aromatic ring	-1.317
O=C(O)c1cnccc1S + nitric acid (O[N+](=O)[O-]) -> O=C(O)c1c(S)ccnc1[N+](=O)[O-] + water (O)	nitration of the aromatic ring with nitric acid	-0.958
O=C(O)c1cnccc1[N+](=O)[O-] + nitric acid (O[N+](=O)[O-]) -> O=C(O)c1cnc([N+](=O)[O-])cc1[N+](=O)[O-] + water (O)	nitration of the aromatic ring with nitric acid	-1.067
O=Cc1ccncc1-c1ccccc1 + hydrogen peroxide (OO) -> O=C(O)c1ccncc1-c1ccccc1 + water (O)	oxidation of the C(=O)-H group with hydrogen peroxide	-3.688
O=Cc1ccncc1C(F)(F)F + hydrogen cyanide (C#N) -> N#CC(O)c1ccncc1C(F)(F)F	addition of hydrogen cyanide to the carbonyl group	-0.441